**Calculated geometry (isolated molecules, Å, at the energy minimum)**

35
C15H16FNO2
C 0.498 1.292 2.549
C 0.009 -0.318 -1.829
C 1.072 -0.410 -2.916
H -1.721 -0.727 4.123
C 0.020 0.236 3.320
H -3.294 0.916 3.153
H -1.153 -0.375 0.698
H 1.135 -0.956 -0.136
F -1.214 -0.685 -2.415
C 0.277 -1.345 -0.700
C -2.232 1.024 2.990
C -1.752 2.083 2.231
H 0.710 -0.484 3.737
C 0.132 3.349 1.163
H 1.619 -3.793 -2.535
N 0.556 -2.680 -1.152
H 1.222 3.351 1.137
O -0.350 3.282 -0.211
C 1.541 -2.753 -2.220
H -0.310 -3.144 -1.394
C -0.382 2.223 2.005
C -1.345 0.100 3.538
C -0.918 -1.344 0.234
H -2.439 2.799 1.798
H 1.561 1.391 2.365
C -0.113 1.029 -1.280
C -0.209 2.113 -0.764
H 0.311 -2.172 -3.889
H -0.226 4.315 1.506
H 2.032 -1.897 -4.141
H 0.793 0.270 -3.720
C 1.231 -1.844 -3.403
O -1.588 -2.324 0.444
H 2.512 -2.472 -1.798
H 2.011 -0.051 -2.489
SMILES: O=C[C@H]1NCCC[C@]1(F)C#COCc1ccccc1

33
C11H12F6O2S2
H 2.429 0.988 -0.981
H 1.420 -1.059 -2.250
H 0.815 1.686 -1.040
C 2.803 1.269 1.552
C -1.844 -2.327 -2.750
C -0.796 1.841 1.753
F -2.464 1.592 3.386
F -2.513 -1.989 -3.851
H 1.667 0.437 -3.117
C -1.501 -1.112 -1.901
C 1.365 0.745 -1.013
H -2.459 -0.639 -1.673
C 1.359 0.813 1.506
H 0.023 -2.207 -0.845
F -0.500 2.156 4.070
H 1.692 -0.896 0.321
C -0.843 -1.587 -0.606
O 3.722 0.517 1.352
S -0.597 0.094 -2.908
C 1.101 -0.019 -2.305
O 0.581 2.004 1.592
C 1.036 -0.021 0.264
H -1.567 -2.241 -0.120
F -0.878 0.133 3.446
H 1.205 0.196 2.398
H 2.952 2.333 1.801
C -0.397 -0.541 0.420
H -1.233 2.832 1.635
C -1.161 1.415 3.180
F -0.754 -3.004 -3.124
F -2.622 -3.183 -2.067
S -1.606 0.820 0.494
H -0.433 -1.046 1.386
SMILES: O=C[C@H]1O[C@H](C(F)(F)F)S[C@H]2C[C@H](C(F)(F)F)SCC[C@@H]12